**Bond lengths and angles, computed (isolated molecules, atoms numbered as in the SMILES, hydrogens last)**

O=C(NCc1ccccc1)c1cccc(O)c1

| bond | length (Å) |
| --- | --- |
| O1=C2 | 1.222 |
| C2-N3 | 1.359 |
| N3-C4 | 1.454 |
| C4-C5 | 1.507 |
| C5:C6 | 1.397 |
| C6:C7 | 1.389 |
| C7:C8 | 1.393 |
| C8:C9 | 1.389 |
| C9:C10 | 1.392 |
| C2-C11 | 1.498 |
| C11:C12 | 1.393 |
| C12:C13 | 1.392 |
| C13:C14 | 1.387 |
| C14:C15 | 1.392 |
| C15-O16 | 1.362 |
| C15:C17 | 1.387 |
| C10:C5 | 1.392 |
| C17:C11 | 1.393 |

| angle | value (degrees) |
| --- | --- |
| O1-C2-N3 | 122.7 |
| O1-C2-C11 | 121.5 |
| N3-C2-C11 | 115.8 |
| C2-N3-C4 | 121.2 |
| N3-C4-C5 | 112.9 |
| C4-C5-C6 | 120.2 |
| C4-C5-C10 | 120.6 |
| C6-C5-C10 | 119.2 |
| C5-C6-C7 | 120.2 |
| C6-C7-C8 | 120.3 |
| C7-C8-C9 | 119.8 |
| C8-C9-C10 | 119.9 |
| C9-C10-C5 | 120.6 |
| C2-C11-C12 | 123.4 |

O=C(O)CNC(=O)c1cccc(Br)c1

| bond | length (Å) |
| --- | --- |
| O1=C2 | 1.204 |
| C2-O3 | 1.339 |
| C2-C4 | 1.503 |
| C4-N5 | 1.436 |
| N5-C6 | 1.355 |
| C6=O7 | 1.221 |
| C6-C8 | 1.497 |
| C8:C9 | 1.393 |
| C9:C10 | 1.388 |
| C10:C11 | 1.391 |
| C11:C12 | 1.388 |
| C12-Br13 | 1.889 |
| C12:C14 | 1.388 |
| C14:C8 | 1.395 |

| angle | value (degrees) |
| --- | --- |
| O1-C2-O3 | 123.7 |
| O1-C2-C4 | 124.9 |
| O3-C2-C4 | 111.4 |
| C2-C4-N5 | 108.8 |
| C4-N5-C6 | 119.9 |
| N5-C6-O7 | 121.7 |
| N5-C6-C8 | 116.4 |
| O7-C6-C8 | 121.9 |
| C6-C8-C9 | 117.4 |
| C6-C8-C14 | 122.6 |
| C9-C8-C14 | 120.0 |
| C8-C9-C10 | 120.1 |
| C9-C10-C11 | 120.5 |
| C10-C11-C12 | 118.9 |

O=C(O)CNC(=O)c1cccc(O)c1

| bond | length (Å) |
| --- | --- |
| O1=C2 | 1.204 |
| C2-O3 | 1.340 |
| C2-C4 | 1.502 |
| C4-N5 | 1.435 |
| N5-C6 | 1.354 |
| C6=O7 | 1.222 |
| C6-C8 | 1.496 |
| C8:C9 | 1.393 |
| C9:C10 | 1.391 |
| C10:C11 | 1.387 |
| C11:C12 | 1.392 |
| C12-O13 | 1.362 |
| C12:C14 | 1.387 |
| C14:C8 | 1.393 |

| angle | value (degrees) |
| --- | --- |
| O1-C2-O3 | 123.6 |
| O1-C2-C4 | 124.9 |
| O3-C2-C4 | 111.4 |
| C2-C4-N5 | 108.9 |
| C4-N5-C6 | 119.9 |
| N5-C6-O7 | 121.4 |
| N5-C6-C8 | 116.5 |
| O7-C6-C8 | 122.1 |
| C6-C8-C9 | 123.3 |
| C6-C8-C14 | 116.6 |
| C9-C8-C14 | 120.1 |
| C8-C9-C10 | 119.5 |
| C9-C10-C11 | 120.8 |
| C10-C11-C12 | 119.4 |

O=C(O)c1cccc(C(=O)NCC(F)(F)F)c1

| bond | length (Å) |
| --- | --- |
| O1=C2 | 1.205 |
| C2-O3 | 1.347 |
| C2-C4 | 1.484 |
| C4:C5 | 1.393 |
| C5:C6 | 1.391 |
| C6:C7 | 1.388 |
| C7:C8 | 1.396 |
| C8-C9 | 1.496 |
| C9=O10 | 1.216 |
| C9-N11 | 1.366 |
| N11-C12 | 1.435 |
| C12-C13 | 1.512 |
| C13-F14 | 1.343 |
| C13-F15 | 1.331 |
| C13-F16 | 1.335 |
| C8:C17 | 1.390 |
| C17:C4 | 1.393 |

| angle | value (degrees) |
| --- | --- |
| O1-C2-O3 | 122.6 |
| O1-C2-C4 | 124.5 |
| O3-C2-C4 | 113.0 |
| C2-C4-C5 | 122.2 |
| C2-C4-C17 | 117.5 |
| C5-C4-C17 | 120.3 |
| C4-C5-C6 | 119.6 |
| C5-C6-C7 | 120.2 |
| C6-C7-C8 | 120.3 |
| C7-C8-C9 | 117.3 |
| C7-C8-C17 | 119.6 |
| C9-C8-C17 | 123.2 |
| C8-C9-O10 | 121.8 |
| C8-C9-N11 | 115.7 |

O=C(O)c1cccc(C(=O)NC[N+](=O)[O-])c1

| bond | length (Å) |
| --- | --- |
| O1=C2 | 1.205 |
| C2-O3 | 1.346 |
| C2-C4 | 1.484 |
| C4:C5 | 1.393 |
| C5:C6 | 1.391 |
| C6:C7 | 1.387 |
| C7:C8 | 1.396 |
| C8-C9 | 1.491 |
| C9=O10 | 1.214 |
| C9-N11 | 1.379 |
| N11-C12 | 1.408 |
| C12-N13 | 1.527 |
| N13=O14 | 1.217 |
| N13-O15 | 1.216 |
| C8:C16 | 1.390 |
| C16:C4 | 1.393 |

| angle | value (degrees) |
| --- | --- |
| O1-C2-O3 | 122.6 |
| O1-C2-C4 | 124.4 |
| O3-C2-C4 | 113.0 |
| C2-C4-C5 | 122.3 |
| C2-C4-C16 | 117.4 |
| C5-C4-C16 | 120.3 |
| C4-C5-C6 | 119.7 |
| C5-C6-C7 | 120.2 |
| C6-C7-C8 | 120.2 |
| C7-C8-C9 | 117.4 |
| C7-C8-C16 | 119.7 |
| C9-C8-C16 | 122.9 |
| C8-C9-O10 | 122.6 |
| C8-C9-N11 | 116.1 |

O=CCNC(=O)c1cccc(C(=O)O)c1

| bond | length (Å) |
| --- | --- |
| O1=C2 | 1.207 |
| C2-C3 | 1.500 |
| C3-N4 | 1.433 |
| N4-C5 | 1.355 |
| C5=O6 | 1.221 |
| C5-C7 | 1.497 |
| C7:C8 | 1.395 |
| C8:C9 | 1.388 |
| C9:C10 | 1.390 |
| C10:C11 | 1.393 |
| C11-C12 | 1.483 |
| C12=O13 | 1.205 |
| C12-O14 | 1.348 |
| C11:C15 | 1.393 |
| C15:C7 | 1.390 |

| angle | value (degrees) |
| --- | --- |
| O1-C2-C3 | 123.3 |
| C2-C3-N4 | 110.1 |
| C3-N4-C5 | 120.1 |
| N4-C5-O6 | 121.7 |
| N4-C5-C7 | 116.6 |
| O6-C5-C7 | 121.7 |
| C5-C7-C8 | 117.2 |
| C5-C7-C15 | 123.2 |
| C8-C7-C15 | 119.5 |
| C7-C8-C9 | 120.4 |
| C8-C9-C10 | 120.1 |
| C9-C10-C11 | 119.6 |
| C10-C11-C12 | 122.0 |
| C10-C11-C15 | 120.4 |